# Geometry, computed (gas phase, Å, at the energy minimum)

38
C12H18F4O4
C 3.920 -2.467 -0.462
C 2.395 -1.220 0.771
H -2.450 2.259 0.267
H -2.998 -1.559 2.668
C 2.128 1.261 -0.865
O 0.007 1.659 0.234
H 1.757 1.483 1.185
H -1.412 3.074 -2.499
F 2.105 2.552 -1.183
H 4.696 -1.716 -0.341
O 2.628 -1.848 -0.383
C 1.235 1.004 0.355
C -2.131 -0.302 1.157
H -0.506 0.943 -1.641
F 0.643 -0.430 2.074
O 3.137 -1.213 1.713
O -2.845 -2.631 0.895
C -0.954 1.045 -0.647
H -0.900 3.796 -0.975
H -1.394 -2.061 2.166
C -2.108 2.021 -0.740
H -1.656 0.359 1.883
H -3.739 -2.379 0.657
F 3.397 0.936 -0.587
C -0.021 -1.167 -0.066
H 4.022 -3.220 0.314
H -2.564 3.987 -1.527
C 1.057 -0.476 0.750
H -1.932 -0.818 -0.908
F 1.774 0.576 -1.959
H 0.364 -1.311 -1.075
C -2.337 -1.660 1.804
C -1.315 -0.347 -0.139
H 3.966 -2.916 -1.446
H -3.110 0.128 0.929
C -1.725 3.296 -1.478
H -0.198 -2.157 0.351
H -2.933 1.520 -1.253

Structure: CC[C@H]1O[C@H](C(F)(F)F)[C@](F)(C(=O)OC)C[C@H]1CCO

38
C12H18F4O4
C -0.428 -0.295 -1.270
H 1.040 -1.719 -1.863
H -0.463 0.334 -5.241
H -3.579 0.956 2.703
H 0.260 2.076 2.105
O 1.410 -1.204 0.031
F -1.209 -1.421 -1.033
C -0.827 0.256 -2.639
H -0.813 -0.698 1.431
H 1.562 -2.564 3.642
C 1.029 -2.075 2.828
C 2.048 0.119 -1.898
C -0.408 1.228 2.283
H -1.882 2.446 3.245
H 0.881 -2.803 2.033
H -2.191 0.319 -4.842
O -0.978 1.426 -2.870
H -1.408 -1.170 -5.444
F 3.280 -0.338 -1.696
H -1.775 0.892 -0.161
C -1.279 -0.271 -4.854
F 1.850 0.179 -3.222
C -0.701 0.708 -0.170
C -1.823 1.753 2.402
H 1.840 0.657 0.834
C -0.224 0.185 1.182
H -0.208 1.647 -0.424
H 1.902 -0.119 3.100
O -2.681 0.638 2.605
O -0.964 -0.722 -3.530
H 2.838 -1.182 2.074
H -0.129 0.791 3.244
F 2.007 1.375 -1.437
C 1.020 -0.817 -1.251
C 1.240 -0.228 1.076
H 0.049 -1.781 3.204
C 1.820 -0.877 2.321
H -2.109 2.300 1.499

Structure: CC[C@H]1O[C@H](C(F)(F)F)[C@](F)(C(=O)OC)C[C@@H]1CCO

38
C12H18F4O4
H -3.487 3.252 -1.730
C 1.493 -4.098 2.312
C 0.449 -2.159 1.596
O 1.362 -3.074 1.314
H -1.189 2.333 -2.002
O -0.205 -2.114 2.609
H 0.543 -4.610 2.442
C -3.127 2.463 -1.072
C 1.260 1.523 -1.106
H 1.800 -3.662 3.258
H 0.992 0.724 -1.796
C -1.070 1.369 -0.108
H 0.611 2.336 0.766
C 0.310 -1.097 0.510
H 1.023 2.470 -1.599
H -3.491 1.511 -1.450
C -1.675 -2.183 -0.697
H -1.243 3.422 -0.622
H 0.280 0.367 2.041
H -1.604 1.399 0.854
H -3.562 2.625 -0.085
H 1.847 0.171 1.271
C -1.607 2.465 -1.003
H 3.025 2.197 -0.063
F -3.005 -2.128 -0.794
C 2.759 1.490 -0.859
F -1.366 -3.318 -0.055
C 0.777 0.241 1.078
H 2.248 -4.775 1.932
F -1.183 -2.260 -1.924
C 0.430 1.431 0.176
O 3.502 1.762 -2.036
H -1.755 -0.921 0.999
O -1.381 0.127 -0.745
H 3.237 2.623 -2.365
C -1.159 -0.978 0.080
H 3.077 0.499 -0.545
F 1.084 -1.424 -0.583

Structure: CC[C@H]1O[C@@H](C(F)(F)F)[C@](F)(C(=O)OC)C[C@H]1CCO